Computed proton affinities of CC(=O)NCc1ncncn1 (isolated molecules, 298.15 K, from a machine-learned potential, ±2 kJ/mol):

| ion formed | atom | proton affinity (kJ/mol) |
| --- | --- | --- |
| CC(=O)NCc1ncnc[nH+]1 | N | 917 |
| CC(=[OH+])NCc1ncncn1 | O | 914 |